**Computed bonds broken and formed (isolated molecules, 298.15 K, bond dissociation enthalpies in kcal/mol, ±0.5 kcal/mol)**

CC(=O)CC(C)CBr + hydrogen chloride (Cl) -> CC(=O)CC(C)Cl + bromomethane (CBr)
Broken: C-C in CC(=O)CC(C)CBr 90.0, Cl-H in hydrogen chloride (Cl) 103.0
Formed: C-Cl in CC(=O)CC(C)Cl 85.1, C-H in bromomethane (CBr) 100.6
ΔH = 193.0 - 185.7 = 7.3 kcal/mol

CC(=O)CC(C)CC#N + hydrogen ([H][H]) -> CCCC#N + acetone (CC(C)=O)
Broken: C-C in CC(=O)CC(C)CC#N 85.5, H-H in hydrogen ([H][H]) 104.1
Formed: C-H in CCCC#N 100.2, C-H in acetone (CC(C)=O) 96.4
ΔH = 189.6 - 196.6 = -7.0 kcal/mol